Deprotonation enthalpies (calculated, gas phase, 298.15 K, ±0.02 eV):

OCc1cc(Cl)on1:

ion formed: atom | deprotonation enthalpy (eV)
[O-]Cc1cc(Cl)on1: O | 15.697

OCc1cc(F)no1:

[O-]Cc1cc(F)no1: O | 15.500

OCc1cc(O)on1:

[O-]c1cc(CO)no1: O | 14.071
[O-]Cc1cc(O)on1: O | 15.908